Computed forces (±0.00018 hartree/bohr), one bond to hydrogen stretched or pressed. Atoms in the order of the SMILES, hydrogens last

molecule,bond,relaxed length (bohr),length (bohr),"force on H, away from its neighbour (hartree/bohr)",energy above the relaxed shape (hartree)
C=C(/C=C\C(C)(C)C)c1ccco1,C1–H15,2.039,2.449,-0.0823,0.0206